# Reaction energies (calculated, gas phase, 298.15 K, ±4 kJ/mol)

reaction: type; reaction enthalpy (kJ/mol); ΔG (kJ/mol)
O=C(Nc1cnno1)C1CCCCCC1Cl -> O=C(Nc1cnno1)C1C=CCCCC1 + hydrogen chloride (Cl): loss of hydrogen chloride; 54; 10
O=C(Nc1cnno1)C1CCCCCC1Cl + chlorine (ClCl) -> O=C(Nc1cnno1)C1CCCCCC1(Cl)Cl + hydrogen chloride (Cl): chlorination of a saturated carbon; -114; -107
O=C(Nc1cnno1)C1CCCCCC1Cl + nitric acid (O[N+](=O)[O-]) -> O=C(Nc1onnc1[N+](=O)[O-])C1CCCCCC1Cl + water (O): nitration of the aromatic ring with nitric acid; -93; -86
O=C(Nc1cnno1)C1CCCCCC1Cl + chlorine (ClCl) -> O=C(Nc1cnno1)C1CCCCC(Cl)C1Cl + hydrogen chloride (Cl): chlorination of a saturated carbon; -115; -110
O=C(Nc1cnns1)c1ccc(F)nc1 + chlorine (ClCl) -> O=C(Nc1cnns1)c1cnc(F)cc1Cl + hydrogen chloride (Cl): chlorination of the aromatic ring; -108; -105
O=C(Nc1cnns1)c1ccc(F)nc1 + chlorine (ClCl) -> O=C(Nc1snnc1Cl)c1ccc(F)nc1 + hydrogen chloride (Cl): chlorination of the aromatic ring; -119; -116
O=C(Nc1cnns1)c1ccc(F)nc1 + nitric acid (O[N+](=O)[O-]) -> O=C(Nc1snnc1[N+](=O)[O-])c1ccc(F)nc1 + water (O): nitration of the aromatic ring with nitric acid; -122; -113
O=C(Nc1cnns1)c1ccc(F)nc1 + nitric acid (O[N+](=O)[O-]) -> O=C(Nc1cnns1)c1ccc(F)nc1[N+](=O)[O-] + water (O): nitration of the aromatic ring with nitric acid; -97; -89
O=C(Nc1cnsc1Oc1cnno1)C12CCNC1CCCOC2 + chlorine (ClCl) -> O=C(Nc1cnsc1Oc1onnc1Cl)C12CCNC1CCCOC2 + hydrogen chloride (Cl): chlorination of the aromatic ring; -92; -88
O=C(Nc1cnsc1Oc1cnno1)C12CCNC1CCCOC2 + methane (C) -> CC12CCNC1CCCOC2 + O=CNc1cnsc1Oc1cnno1: exchange of groups with methane; 57; 42
O=C(Nc1cnsc1Oc1cnno1)C12CCNC1CCCOC2 + chlorine (ClCl) -> O=C(Nc1cnsc1Oc1cnno1)C12COCCCC1NCC2Cl + hydrogen chloride (Cl): chlorination of a saturated carbon; -107; -101
O=C(Nc1cnsc1Oc1cnno1)C12CCNC1CCCOC2 + chlorine (ClCl) -> O=C(Nc1cnsc1Oc1cnno1)C12CCNC1CCCOC2Cl + hydrogen chloride (Cl): chlorination of a saturated carbon; -127; -122